Conformers (calculated, gas phase, atoms numbered as in the SMILES, hydrogens last, from a machine-learned potential, ±0.4 kJ/mol):

CC(C)(C/C=N/c1nnsn1)n1cccc1:

conformer: shape, energy above the lowest (kJ/mol)
1: C1-C2-C4-C5 -72°; C2-C4-C5-N6 110°; C5-N6-C7-N8 -34°; C1-C2-N12-C13 -176°, 0.00
2: C1-C2-C4-C5 -166°; C2-C4-C5-N6 -103°; C5-N6-C7-N8 39°; C1-C2-N12-C13 -141°, 0.05
3: C1-C2-C4-C5 -175°; C2-C4-C5-N6 -118°; C5-N6-C7-N8 -39°; C1-C2-N12-C13 -136°, 0.84
4: C1-C2-C4-C5 -73°; C2-C4-C5-N6 -133°; C5-N6-C7-N8 27°; C1-C2-N12-C13 176°, 6.79
5: C1-C2-C4-C5 59°; C2-C4-C5-N6 110°; C5-N6-C7-N8 37°; C1-C2-N12-C13 18°, 6.98

CC(C)(C/C=N\c1nnsn1)n1cccc1:

1: C1-C2-C4-C5 -173°; C2-C4-C5-N6 -126°; C5-N6-C7-N8 69°; C1-C2-N12-C13 57°, 0.00
2: C1-C2-C4-C5 72°; C2-C4-C5-N6 153°; C5-N6-C7-N8 60°; C1-C2-N12-C13 11°, 7.71
3: C1-C2-C4-C5 -71°; C2-C4-C5-N6 -144°; C5-N6-C7-N8 -62°; C1-C2-N12-C13 -6°, 8.11
4: C1-C2-C4-C5 170°; C2-C4-C5-N6 -169°; C5-N6-C7-N8 90°; C1-C2-N12-C13 104°, 8.64

O=C(Nc1cncc2ccncc12)N[C@H]1CCCCCO1:

1: O1-C2-N3-C4 -1°; C2-N3-C4-C5 22°; O1-C2-N14-C15 -159°; C2-N14-C15-C16 168°; hydrogen bond N3-H···O21 1.94 Å, 0.00
2: O1-C2-N3-C4 173°; C2-N3-C4-C5 -110°; O1-C2-N14-C15 -12°; C2-N14-C15-C16 163°, 4.06
3: O1-C2-N3-C4 -10°; C2-N3-C4-C5 -118°; O1-C2-N14-C15 -16°; C2-N14-C15-C16 164°, 4.28
4: O1-C2-N3-C4 -175°; C2-N3-C4-C5 46°; O1-C2-N14-C15 -16°; C2-N14-C15-C16 166°, 4.77
5: O1-C2-N3-C4 -1°; C2-N3-C4-C5 12°; O1-C2-N14-C15 -16°; C2-N14-C15-C16 163°, 6.66

C#CC/C=N/C[C@H]1CO1:

1: C2-C3-C4-N5 -129°; C4-N5-C6-C7 112°; N5-C6-C7-C8 -147°, 0.00
2: C2-C3-C4-N5 132°; C4-N5-C6-C7 -99°; N5-C6-C7-C8 -16°, 0.24
3: C2-C3-C4-N5 129°; C4-N5-C6-C7 114°; N5-C6-C7-C8 -150°, 1.61
4: C2-C3-C4-N5 -128°; C4-N5-C6-C7 -102°; N5-C6-C7-C8 -14°, 1.66
5: C2-C3-C4-N5 -131°; C4-N5-C6-C7 -125°; N5-C6-C7-C8 98°, 2.36

C#CC/C=N\C[C@H]1CO1:

1: C2-C3-C4-N5 -176°; C4-N5-C6-C7 -93°; N5-C6-C7-C8 -17°, 0.00
2: C2-C3-C4-N5 -138°; C4-N5-C6-C7 -86°; N5-C6-C7-C8 -19°, 0.36
3: C2-C3-C4-N5 -179°; C4-N5-C6-C7 98°; N5-C6-C7-C8 -150°, 1.45
4: C2-C3-C4-N5 111°; C4-N5-C6-C7 93°; N5-C6-C7-C8 -151°, 3.11
5: C2-C3-C4-N5 -177°; C4-N5-C6-C7 -171°; N5-C6-C7-C8 99°, 5.05

NNc1ccc2c(c1)OCN2:

1: H12-N1-N2-C3 -33°; N1-N2-C3-C4 -26°, 0.00
2: H12-N1-N2-C3 -32°; N1-N2-C3-C4 155°, 0.31
3: H12-N1-N2-C3 150°; N1-N2-C3-C4 158°, 4.73
4: H12-N1-N2-C3 -151°; N1-N2-C3-C4 22°, 5.50
5: H12-N1-N2-C3 151°; N1-N2-C3-C4 -24°, 5.52